Bond dissociation enthalpies (calculated, gas phase, 298.15 K, ±0.02 eV):

COC(=O)OCc1ccc(C#N)cc1

bond: radicals formed | bond dissociation enthalpy (eV)
- C-C: COC(=O)OCc1cc[c]cc1 + [C]#N | 5.794
- C-H: COC(=O)OCc1c[c]c(C#N)cc1 + [H] (hydrogen atom) | 4.970
- C-H: COC(=O)OCc1[c]cc(C#N)cc1 + [H] (hydrogen atom) | 4.943
- C-O: C[O] (methoxy radical) + N#Cc1ccc(CO[C]=O)cc1 | 4.464
- C-C: [CH2]OC(=O)OC + N#Cc1cc[c]cc1 | 4.448
- C-O: CO[C]=O + N#Cc1ccc(C[O])cc1 | 4.434
- C-H: [CH2]OC(=O)OCc1ccc(C#N)cc1 + [H] (hydrogen atom) | 4.341
- C-O: [CH3] (methyl radical) + N#Cc1ccc(COC([O])=O)cc1 | 3.853
- C-H: COC(=O)O[CH]c1ccc(C#N)cc1 + [H] (hydrogen atom) | 3.697
- C-O: COC([O])=O + [CH2]c1ccc(C#N)cc1 | 3.286

C#Cc1cccnc1-c1ccc(N)cc1

- C-C: [C]#C + Nc1ccc(-c2[c]cccn2)cc1 | 5.915
- C-H: [C]#Cc1cccnc1-c1ccc(N)cc1 + [H] (hydrogen atom) | 5.603
- C-C: C#Cc1[c]nccc1 + Nc1cc[c]cc1 | 4.984
- C-H: C#Cc1c[c]cnc1-c1ccc(N)cc1 + [H] (hydrogen atom) | 4.928
- C-H: C#Cc1cccnc1-c1c[c]c(N)cc1 + [H] (hydrogen atom) | 4.906
- C-H: C#Cc1[c]ccnc1-c1ccc(N)cc1 + [H] (hydrogen atom) | 4.904
- C-H: C#Cc1cccnc1-c1[c]cc(N)cc1 + [H] (hydrogen atom) | 4.798
- C-H: C#Cc1cc[c]nc1-c1ccc(N)cc1 + [H] (hydrogen atom) | 4.633
- C-N: C#Cc1cccnc1-c1cc[c]cc1 + [NH2] (amino radical) | 4.539
- N-H: C#Cc1cccnc1-c1ccc([NH])cc1 + [H] (hydrogen atom) | 3.919

OCCc1cn[nH]n1

- C-H: OCCc1[c]n[nH]n1 + [H] (hydrogen atom) | 5.203
- C-C: [CH2]CO + [c]1cn[nH]n1 | 4.905
- N-H: OCCC1=N[N]N=C1 + [H] (hydrogen atom) | 4.674
- O-H: [O]CCc1cn[nH]n1 + [H] (hydrogen atom) | 4.622
- C-O: [OH] (hydroxyl radical) + [CH2]Cc1cn[nH]n1 | 4.174
- C-H: O[CH]Cc1cn[nH]n1 + [H] (hydrogen atom) | 4.109
- C-H: OC[CH]c1cn[nH]n1 + [H] (hydrogen atom) | 3.972
- C-C: [CH2]O + [CH2]c1cn[nH]n1 | 3.421

N#CN1CCC(C(N)=O)CC1

- N-H: N#CN1CCC(C([NH])=O)CC1 + [H] (hydrogen atom) | 4.858
- C-N: [C]#N + NC(=O)C1CC[N]CC1 | 4.816
- C-H: N#CN1C[CH]C(C(N)=O)CC1 + [H] (hydrogen atom) | 4.381
- C-N: N#CN1CCC([C]=O)CC1 + [NH2] (amino radical) | 4.288
- C-H: N#CN1[CH]CC(C(N)=O)CC1 + [H] (hydrogen atom) | 4.106
- C-H: N#CN1CC[C](C(N)=O)CC1 + [H] (hydrogen atom) | 4.033
- C-C: N#CN1CC[CH]CC1 + N[C]=O | 3.717

C=C(C)[SiH2]CCl

- C-H: [CH]=C(C)[SiH2]CCl + [H] (hydrogen atom) | 4.700
- C-Si: C=[C]C + [SiH2]CCl | 4.118
- C-H: C=C(C)[SiH2][CH]Cl + [H] (hydrogen atom) | 4.082
- C-C: C=[C][SiH2]CCl + [CH3] (methyl radical) | 4.028
- Si-H: C=C(C)[SiH]CCl + [H] (hydrogen atom) | 4.011
- C-H: [CH2]C(=C)[SiH2]CCl + [H] (hydrogen atom) | 3.840
- C-Si: C=C(C)[SiH2] + [CH2]Cl | 3.612
- C-Cl: [CH2][SiH2]C(=C)C + [Cl] (chlorine atom) | 3.495

NC=CC=CCCO

- C-C: [CH]=CN + [CH]=CCCO | 5.145
- C-H: NC=CC=[C]CCO + [H] (hydrogen atom) | 4.731
- C-H: N[C]=CC=CCCO + [H] (hydrogen atom) | 4.661
- O-H: NC=CC=CCC[O] + [H] (hydrogen atom) | 4.611
- C-H: NC=[C]C=CCCO + [H] (hydrogen atom) | 4.584
- C-N: [NH2] (amino radical) + [CH]=CC=CCCO | 4.487
- C-C: [CH]=CC=CN + [CH2]CO | 4.472
- C-H: NC=C[C]=CCCO + [H] (hydrogen atom) | 4.302
- C-O: [CH2]CC=CC=CN + [OH] (hydroxyl radical) | 4.160
- C-H: NC=CC=CC[CH]O + [H] (hydrogen atom) | 4.109
- N-H: [NH]C=CC=CCCO + [H] (hydrogen atom) | 3.540
- C-H: NC=CC=C[CH]CO + [H] (hydrogen atom) | 3.536
- C-C: [CH2]C=CC=CN + [CH2]O | 2.889

C#CCC(C)(C)CO

- C-H: [C]#CCC(C)(C)CO + [H] (hydrogen atom) | 5.769
- C-C: [C]#C + [CH2]C(C)(C)CO | 5.488
- O-H: C#CCC(C)(C)C[O] + [H] (hydrogen atom) | 4.545
- C-H: C#CCC([CH2])(C)CO + [H] (hydrogen atom) | 4.450
- C-H: C#CCC(C)(C)[CH]O + [H] (hydrogen atom) | 4.169
- C-O: C#CCC([CH2])(C)C + [OH] (hydroxyl radical) | 4.154
- C-C: C#CC[C](C)CO + [CH3] (methyl radical) | 3.893
- C-H: C#C[CH]C(C)(C)CO + [H] (hydrogen atom) | 3.872
- C-C: C#CC[C](C)C + [CH2]O | 3.735
- C-C: C#C[CH2] + C[C](C)CO | 3.378

[C-]#[N+]CS(C)=O

- C-H: [C-]#[N+]CS([CH2])=O + [H] (hydrogen atom) | 4.426
- C-H: [C-]#[N+][CH]S(C)=O + [H] (hydrogen atom) | 4.095
- C-S: [C-]#[N+]C[S]=O + [CH3] (methyl radical) | 2.434
- C-S: [C-]#[N+][CH2] + C[S]=O | 1.938